Electron affinities of radicals (computed, gas phase, 298.15 K, machine-learned potential, ±0.5 kcal/mol)

radical                 anion                    electron affinity (kcal/mol)
[C]#Cc1c[nH]c(C#C)n1    [C-]#Cc1c[nH]c(C#C)n1    69.9
C#CC1=C[N]C(C#C)=N1     C#Cc1c[n-]c(C#C)n1       71.4
[C]#Cc1nc(C#C)c[nH]1    [C-]#Cc1nc(C#C)c[nH]1    79.9
O=C[CH]NCCO             O=C[CH-]NCCO             37.3
O=CC[N]CCO              O=CC[N-]CCO              41.3
[O]CCNCC=O              O=CCNCC[O-]              53.9
CCC([O])(C#N)CC(C)=O    CCC([O-])(C#N)CC(C)=O    77.3
CCC(O)(C#N)[CH]C(C)=O   CCC(O)(C#N)[CH-]C(C)=O   65.9
[CH2]C(=O)CC(O)(C#N)CC  [CH2-]C(=O)CC(O)(C#N)CC  65.4
[O]B(O)c1ccnnn1         [O-]B(O)c1ccnnn1         87.0